# Conformers, calculated (gas phase, atoms numbered as in the SMILES, hydrogens last, ±0.1 kcal/mol)

## CO[C@@H]1CC[C@@H]2CCC[C@@H]2N1

conformer: shape, relative energy (kcal/mol)
- 1: C1-O2-C3-C4 -169°; O2 on C3 equatorial; C7 on C6 axial; C9 on C10 equatorial, 0.00
- 2: C1-O2-C3-C4 -172°; O2 on C3 axial; C7 on C6 equatorial; C9 on C10 axial, 1.11
- 3: C1-O2-C3-C4 -168°, 2.63
- 4: C1-O2-C3-C4 -74°; O2 on C3 equatorial; C7 on C6 axial; C9 on C10 equatorial, 3.22
- 5: C1-O2-C3-C4 72°; O2 on C3 equatorial; C7 on C6 axial; C9 on C10 equatorial, 4.46

## O=S(=O)(N[C@@H]1CCC[C@H]2CSCCC[C@@H]21)c1ccccc1

- 1: O1-S2-N4-C5 177°; S2-N4-C5-C6 -102°; O1-S2-C16-C17 152°; N4 on C5 axial; C10 on C9 equatorial; C14 on C15 equatorial, 0.00
- 2: O1-S2-N4-C5 31°; S2-N4-C5-C6 -92°; O1-S2-C16-C17 -12°; N4 on C5 axial; C10 on C9 equatorial; C14 on C15 equatorial, 0.03
- 3: O1-S2-N4-C5 -52°; S2-N4-C5-C6 -105°; O1-S2-C16-C17 -164°; N4 on C5 axial; C10 on C9 equatorial; C14 on C15 equatorial, 0.45

## C[C@@H](C#N)[C@@]1(/C=N/O)c2nnoc2[C@H](C(=O)N/C=N/O)S[C@H]1C#N

- 1: C1-C2-C5-C6 -52°; C2-C5-C6-N7 138°; C6-N7-O8-H30 -170°; C13-C14-C15-O16 138°; C14-C15-N17-C18 -170°; hydrogen bond O8-H···N19 2.05 Å; hydrogen bond N17-H···N7 1.85 Å, 0.00
- 2: C1-C2-C5-C6 72°; C2-C5-C6-N7 141°; C6-N7-O8-H30 -172°; C13-C14-C15-O16 137°; C14-C15-N17-C18 -170°; hydrogen bond O8-H···N19 2.05 Å; hydrogen bond N17-H···N7 1.85 Å, 5.57
- 3: C1-C2-C5-C6 73°; C2-C5-C6-N7 -105°; C6-N7-O8-H30 178°; C13-C14-C15-O16 109°; C14-C15-N17-C18 177°, 8.98
- 4: C1-C2-C5-C6 -175°; C2-C5-C6-N7 -116°; C6-N7-O8-H30 -179°; C13-C14-C15-O16 26°; C14-C15-N17-C18 -178°, 9.18
- 5: C1-C2-C5-C6 -153°; C2-C5-C6-N7 -97°; C6-N7-O8-H30 -180°; C13-C14-C15-O16 110°; C14-C15-N17-C18 177°, 10.14